Reaction energies, calculated (gas phase, 298.15 K, ±0.03 eV)

| reaction | type | reaction enthalpy (eV) | ΔG (eV) |
| --- | --- | --- | --- |
| NCCOP(=O)(O)OP(=O)(O)O + C = CCN + COP(=O)(O)OP(=O)(O)O | exchange of groups with methane | 0.624 | 0.446 |
| NCCOP(=O)(O)OP(=O)(O)O + ClCl = NC(Cl)COP(=O)(O)OP(=O)(O)O + Cl | chlorination of a saturated carbon | -1.042 | -1.062 |
| NCCOP(=O)(O)OP(=O)(O)O + ClCl = NCC(Cl)OP(=O)(O)OP(=O)(O)O + Cl | chlorination of a saturated carbon | -1.071 | -1.036 |
| NCCOP(=O)(O)OP(=O)(O)O + C = CCOP(=O)(O)OP(=O)(O)O + CN | exchange of groups with methane | 0.535 | 0.366 |
| NCOP(=O)(O)OP(=O)(O)O + O = NCO + O=P(O)(O)OP(=O)(O)O | hydrolysis of the phosphate | 0.238 | 0.210 |
| NCOP(=O)(O)OP(=O)(O)O + ClCl = NC(Cl)OP(=O)(O)OP(=O)(O)O + Cl | chlorination of a saturated carbon | -1.111 | -1.058 |
| O=C(O)CCOP(=O)(O)OP(=O)(O)O + ClCl = O=C(O)C(Cl)COP(=O)(O)OP(=O)(O)O + Cl | chlorination of a saturated carbon | -1.084 | -1.059 |
| O=C(O)CCOP(=O)(O)OP(=O)(O)O + ClCl = O=C(O)CC(Cl)OP(=O)(O)OP(=O)(O)O + Cl | chlorination of a saturated carbon | -1.312 | -1.266 |
| O=C(O)CCOP(=O)(O)OP(=O)(O)O + CO = COC(=O)CCOP(=O)(O)OP(=O)(O)O + O | esterification with methanol | -0.091 | -0.055 |
| O=C(O)CCOP(=O)(O)OP(=O)(O)O + CN = CNC(=O)CCOP(=O)(O)OP(=O)(O)O + O | condensation of the acid with methylamine | -0.287 | -0.282 |
| O=CCOP(=O)(O)OP(=O)(O)O + OO = O=C(O)COP(=O)(O)OP(=O)(O)O + O | oxidation of the C(=O)-H group with hydrogen peroxide | -3.817 | -3.755 |
| O=CCOP(=O)(O)OP(=O)(O)O + CN = CN=CCOP(=O)(O)OP(=O)(O)O + O | imine formation with methylamine | -0.173 | -0.123 |
| O=CCOP(=O)(O)OP(=O)(O)O + O = O=P(O)(O)OP(=O)(O)OCC(O)O | hydration of the carbonyl group | -0.406 | 0.042 |
| O=CCOP(=O)(O)OP(=O)(O)O + C = C=O + CCOP(=O)(O)OP(=O)(O)O | exchange of groups with methane | 0.352 | 0.240 |
| O=P(O)(O)OP(=O)(O)OCC(F)(F)F + O = O=P(O)(O)OP(=O)(O)O + OCC(F)(F)F | hydrolysis of the phosphate | -0.035 | -0.106 |
| O=P(O)(O)OP(=O)(O)OCC(F)(F)F + ClCl = O=P(O)(O)OP(=O)(O)OC(Cl)C(F)(F)F + Cl | chlorination of a saturated carbon | -1.025 | -0.994 |
| O=P(O)(O)OP(=O)(O)OCC(F)(F)F + C = CCOP(=O)(O)OP(=O)(O)O + FC(F)F | exchange of groups with methane | 0.103 | -0.009 |
| O=P(O)(O)OP(=O)(O)OCC(F)(F)F + C = CC(F)(F)F + COP(=O)(O)OP(=O)(O)O | exchange of groups with methane | -0.087 | -0.193 |
| O=P(O)(O)OP(=O)(O)OCC1CC1 + C = CC1CC1 + COP(=O)(O)OP(=O)(O)O | exchange of groups with methane | 0.337 | 0.206 |
| O=P(O)(O)OP(=O)(O)OCC1CC1 + [H][H] = CCCCOP(=O)(O)OP(=O)(O)O | opening of the three-membered ring with hydrogen | -1.428 | -1.104 |
| O=P(O)(O)OP(=O)(O)OCC1CC1 + O = O=P(O)(O)OP(=O)(O)O + OCC1CC1 | hydrolysis of the phosphate | 0.198 | 0.128 |
| O=P(O)(O)OP(=O)(O)OCC1CC1 + [H][H] = CC(C)COP(=O)(O)OP(=O)(O)O | opening of the three-membered ring with hydrogen | -1.601 | -1.262 |
| O=P(O)(O)OP(=O)(O)OCC1CCC1 + ClCl = O=P(O)(O)OP(=O)(O)OCC1CCC1Cl + Cl | chlorination of a saturated carbon | -1.375 | -1.374 |
| O=P(O)(O)OP(=O)(O)OCC1CCC1 + O = O=P(O)(O)OP(=O)(O)O + OCC1CCC1 | hydrolysis of the phosphate | 0.152 | 0.077 |
| O=P(O)(O)OP(=O)(O)OCC1CCC1 + C = CC1CCC1 + COP(=O)(O)OP(=O)(O)O | exchange of groups with methane | 0.257 | 0.125 |
| O=P(O)(O)OP(=O)(O)OCC1CCC1 + [H][H] = CCCCCOP(=O)(O)OP(=O)(O)O | opening of the four-membered ring with hydrogen | -1.466 | -1.161 |
| O=P(O)(O)OP(=O)(O)OCC1CO1 + O = O=P(O)(O)OP(=O)(O)O + OCC1CO1 | hydrolysis of the phosphate | 0.108 | 0.024 |
| O=P(O)(O)OP(=O)(O)OCC1CO1 + ClCl = O=P(O)(O)OP(=O)(O)OCC1OC1Cl + Cl | chlorination of a saturated carbon | -1.155 | -1.171 |
| O=P(O)(O)OP(=O)(O)OCC1CO1 + ClCl = O=P(O)(O)OP(=O)(O)OCC1(Cl)CO1 + Cl | chlorination of a saturated carbon | -1.232 | -1.228 |
| O=P(O)(O)OP(=O)(O)OCC1CO1 + O = O=P(O)(O)OP(=O)(O)OCC(O)CO | opening of the epoxide with water | -0.947 | -0.516 |
| O=P(O)(O)OP(=O)(O)OCCCO + C = CCCOP(=O)(O)OP(=O)(O)O + CO | exchange of groups with methane | 0.307 | 0.181 |
| O=P(O)(O)OP(=O)(O)OCCCO = O=CCCOP(=O)(O)OP(=O)(O)O + [H][H] | loss of hydrogen from the alcohol | 0.807 | 0.435 |
| O=P(O)(O)OP(=O)(O)OCCCO + C = CCCO + COP(=O)(O)OP(=O)(O)O | exchange of groups with methane | 0.348 | 0.192 |
| O=P(O)(O)OP(=O)(O)OCCCO + ClCl = O=P(O)(O)OP(=O)(O)OCCC(O)Cl + Cl | chlorination of a saturated carbon | -1.322 | -1.354 |
| O=P(O)(O)OP(=O)(O)OCCCl + ClCl = O=P(O)(O)OP(=O)(O)OCC(Cl)Cl + Cl | chlorination of a saturated carbon | -1.070 | -1.046 |
| O=P(O)(O)OP(=O)(O)OCCCl + C = CCOP(=O)(O)OP(=O)(O)O + CCl | exchange of groups with methane | 0.099 | -0.001 |
| O=P(O)(O)OP(=O)(O)OCCCl + O = O=P(O)(O)OP(=O)(O)OCCO + Cl | exchange of chlorine for hydroxyl | 0.138 | 0.147 |
| O=P(O)(O)OP(=O)(O)OCCCl = C=COP(=O)(O)OP(=O)(O)O + Cl | loss of hydrogen chloride | 0.669 | 0.170 |
| O=P(O)(O)OP(=O)(O)OCCO + C = CCO + COP(=O)(O)OP(=O)(O)O | exchange of groups with methane | 0.319 | 0.193 |
| O=P(O)(O)OP(=O)(O)OCCO + ClCl = O=P(O)(O)OP(=O)(O)OCC(O)Cl + Cl | chlorination of a saturated carbon | -1.428 | -1.381 |
| O=P(O)(O)OP(=O)(O)OCCO + ClCl = O=P(O)(O)OP(=O)(O)OC(Cl)CO + Cl | chlorination of a saturated carbon | -1.145 | -1.109 |
| O=P(O)(O)OP(=O)(O)OCCO = C=COP(=O)(O)OP(=O)(O)O + O | loss of water | 0.532 | 0.024 |
| O=P(O)(O)OP(=O)(O)OCCc1ccccc1 + ClCl = O=P(O)(O)OP(=O)(O)OCCc1ccccc1Cl + Cl | chlorination of the aromatic ring | -1.087 | -1.097 |
| O=P(O)(O)OP(=O)(O)OCCc1ccccc1 + ClCl = O=P(O)(O)OP(=O)(O)OC(Cl)Cc1ccccc1 + Cl | chlorination of a saturated carbon | -1.184 | -1.207 |
| O=P(O)(O)OP(=O)(O)OCCc1ccccc1 + ClCl = O=P(O)(O)OP(=O)(O)OCC(Cl)c1ccccc1 + Cl | chlorination of a saturated carbon | -1.139 | -1.161 |
| O=P(O)(O)OP(=O)(O)OCCc1ccccc1 + C = CCc1ccccc1 + COP(=O)(O)OP(=O)(O)O | exchange of groups with methane | 0.362 | 0.171 |